**Calculated geometry (gas phase, Å, at the energy minimum)**

21
C9H9BrN2
H -3.31 2.76 0.75
C -2.34 -0.50 0.53
H -2.77 -1.50 0.55
C -1.27 2.14 0.49
H 3.90 -1.45 -1.69
N 0.94 0.97 0.21
C -0.98 -0.26 0.38
Br -5.00 0.39 0.88
H 3.29 -0.22 0.41
C 2.90 -1.03 -1.55
C -2.63 1.93 0.64
C -3.14 0.62 0.66
C 2.58 -0.88 -0.07
N 0.10 -1.10 0.24
H 0.09 -2.10 0.23
H -0.86 3.14 0.48
H 2.65 -1.85 0.43
H 2.19 -1.69 -2.05
C -0.43 1.03 0.36
C 1.22 -0.31 0.15
H 2.86 -0.06 -2.05
SMILES: CCc1nc2ccc(Br)cc2[nH]1

30
C12H16N2
H 1.65 -4.18 -2.59
C -0.36 2.46 2.00
C -0.61 0.13 1.09
C 0.38 -0.46 -1.07
H 1.53 2.12 3.02
C 0.88 0.83 -1.23
H 0.76 3.66 3.42
H -0.94 1.98 2.79
H -1.18 -0.13 1.97
H -0.63 4.16 0.68
H 1.57 3.46 1.86
C -1.17 3.64 1.46
H -1.38 4.35 2.26
H 0.49 -3.56 -3.75
C 0.61 -4.25 -2.93
H 1.45 1.10 -2.11
C -0.35 -3.91 -1.80
N -0.69 -2.11 -0.09
N 0.49 -1.57 -1.91
C 0.95 2.95 2.61
H -2.12 3.30 1.04
C 0.63 1.75 -0.23
H -1.21 -2.69 0.54
H -1.38 -4.02 -2.14
C -0.11 1.42 0.93
H 1.01 2.76 -0.33
H 0.44 -5.27 -3.28
C -0.35 -0.79 0.07
H -0.22 -4.61 -0.97
C -0.16 -2.52 -1.29
SMILES: CCc1nc2ccc(C(C)C)cc2[nH]1